Bond strengths of CC(=O)c1c[nH]nn1 (calculated, isolated molecules, 298.15 K, from a machine-learned potential, ±0.5 kcal/mol)

| bond | radicals formed | bond dissociation enthalpy (kcal/mol) |
| --- | --- | --- |
| C-H | CC(=O)c1[c][nH]nn1 + hydrogen atom, [H] | 122.7 |
| N-H | CC(=O)C1=C[N]N=N1 + hydrogen atom, [H] | 109.9 |
| C-C | acetyl radical, C[C]=O + [c]1c[nH]nn1 | 106.5 |
| C-H | [CH2]C(=O)c1c[nH]nn1 + hydrogen atom, [H] | 95.8 |
| C-C | methyl radical, [CH3] + O=[C]c1c[nH]nn1 | 88.8 |